Computed acidities (gas phase, 298.15 K, from a machine-learned potential, ±0.02 eV)

N#Cc1ccc(C2C(=O)NC(=O)C2C(F)F)cc1

| ion formed | atom | deprotonation enthalpy (eV) |
| --- | --- | --- |
| N#Cc1ccc(C2C(=O)[N-]C(=O)C2C(F)F)cc1 | N | 14.103 |
| N#Cc1ccc([C-]2C(=O)NC(=O)C2C(F)F)cc1 | C | 14.116 |
| N#Cc1ccc(C2C(=O)NC(=O)[C-]2C(F)F)cc1 | C | 14.388 |

CC=C(C)O

| ion formed | atom | deprotonation enthalpy (eV) |
| --- | --- | --- |
| CC=C(C)[O-] | O | 15.535 |

C=CCC(C#CC)=NO

| ion formed | atom | deprotonation enthalpy (eV) |
| --- | --- | --- |
| C=CCC(C#CC)=N[O-] | O | 15.329 |

OCc1cc(Cc2ccccc2)ccn1

| ion formed | atom | deprotonation enthalpy (eV) |
| --- | --- | --- |
| [O-]Cc1cc(Cc2ccccc2)ccn1 | O | 16.001 |

CC(=O)NCSCCN

| ion formed | atom | deprotonation enthalpy (eV) |
| --- | --- | --- |
| CC(=O)[N-]CSCCN | N | 15.162 |
| [CH2-]C(=O)NCSCCN | C | 15.845 |

Cc1cccc(C(=O)NCCO)c1

| ion formed | atom | deprotonation enthalpy (eV) |
| --- | --- | --- |
| Cc1cccc(C(=O)[N-]CCO)c1 | N | 14.964 |
| Cc1cccc(C(=O)NCC[O-])c1 | O | 15.570 |

NC(=O)C1(O)CCC1F

| ion formed | atom | deprotonation enthalpy (eV) |
| --- | --- | --- |
| [NH-]C(=O)C1(O)CCC1F | N | 15.065 |
| NC(=O)C1([O-])CCC1F | O | 15.321 |

CN(C)c1ccc(OS(C)(=O)=O)o1

| ion formed | atom | deprotonation enthalpy (eV) |
| --- | --- | --- |
| [CH2-]S(=O)(=O)Oc1ccc(N(C)C)o1 | C | 15.317 |

C[Si](C)(c1nnns1)C(O)S

| ion formed | atom | deprotonation enthalpy (eV) |
| --- | --- | --- |
| C[Si](C)(c1nnns1)C(O)[S-] | S | 14.280 |
| C[Si](C)(c1nnns1)C([O-])S | O | 14.700 |

CC(=O)NC1CC(C#N)C(=O)O1

| ion formed | atom | deprotonation enthalpy (eV) |
| --- | --- | --- |
| CC(=O)NC1C[C-](C#N)C(=O)O1 | C | 14.364 |
| CC(=O)[N-]C1CC(C#N)C(=O)O1 | N | 14.526 |
| [CH2-]C(=O)NC1CC(C#N)C(=O)O1 | C | 15.363 |